## Reaction enthalpies from bond strengths (calculated, gas phase, 298.15 K, bond dissociation enthalpies in kJ/mol, from a machine-learned potential, ±2 kJ/mol)

CC(CCl)S(C)(=O)=O + hydrogen peroxide (OO) -> CC(C(O)Cl)S(C)(=O)=O + water (O): ΔH -288.0 kJ/mol
  broken: C-H in CC(CCl)S(C)(=O)=O 401.1, O-O in hydrogen peroxide (OO) 209.5
  formed: C-O in CC(C(O)Cl)S(C)(=O)=O 402.2, H-O in water (O) 496.4

CC(CF)C1CC1 + ammonia (N) -> aminocyclopropane (NC1CC1) + CCCF: ΔH 42.4 kJ/mol
  broken: C-C in CC(CF)C1CC1 410.9, N-H in ammonia (N) 448.6
  formed: C-N in aminocyclopropane (NC1CC1) 400.2, C-H in CCCF 416.9